Cactus cut from diamond, C30H38, heated, 1.5 ps at each temperature, calculated

| temperature (K) | bonds left from before heating | pieces | outcome |
| --- | --- | --- | --- |
| 300 | 100% | 1 | holds its shape |
| 700 | 100% | 1 | holds its shape |
| 1100 | 100% | 1 | holds its shape |
| 1600 | 100% | 1 | holds its shape |
| 2200 | 100% | 1 | holds its shape |

* * *

Gate cut from different solids and heated, 1.5 ps at each temperature

| cut from | atoms | 300 K | 700 K | 1100 K | 1600 K | 2200 K |
| --- | --- | --- | --- | --- | --- | --- |
| gallium nitride | Ga11N11 | loses its shape without heat | loses its shape without heat | loses its shape without heat | loses its shape without heat | loses its shape without heat |
| magnesium oxide | Mg20O20 | loses its shape without heat | loses its shape without heat | loses its shape without heat | loses its shape without heat | loses its shape without heat |
| copper chloride | Cu12Cl12 | loses its shape without heat | loses its shape without heat | loses its shape without heat | loses its shape without heat | loses its shape without heat |
| table salt | Na23Cl23 | bends but holds | bends but holds | rearranges | loses its order | loses its order |
| diamond | C43H64 | holds its shape | holds its shape | holds its shape | holds its shape | holds its shape |
| gold | Au38 | loses its shape without heat | loses its shape without heat | loses its shape without heat | loses its shape without heat | loses its shape without heat |
| potassium bromide | K13Br13 | holds its shape | bends but holds | bends but holds | loses a piece | loses its order and sheds a piece |
| zinc sulfide | Zn10S10 | bends but holds | bends but holds | folds up | rearranges | rearranges |
| copper | Cu36 | loses its shape without heat | loses its shape without heat | loses its shape without heat | loses its shape without heat | loses its shape without heat |
| silicon carbide | C23H64Si22 | holds its shape | holds its shape | holds its shape | holds its shape | bends but holds |
| silicon | H60Si43 | holds its shape | holds its shape | holds its shape | holds its shape | holds its shape |
| zinc oxide | Zn11O11 | loses its shape without heat | loses its shape without heat | loses its shape without heat | loses its shape without heat | loses its shape without heat |
| calcium oxide | Ca17O17 | loses its shape without heat | loses its shape without heat | loses its shape without heat | loses its shape without heat | loses its shape without heat |
| germanium | Ge39H58 | holds its shape | holds its shape | holds its shape | holds its shape | holds its shape |
| silver | Ag42 | loses its shape without heat | loses its shape without heat | loses its shape without heat | loses its shape without heat | loses its shape without heat |
| lithium fluoride | Li21F21 | bends but holds | loses its order | loses its order | loses its order | loses its order |

* * *

Letter cut from gold, Au24

Root-mean-square spreads of the atoms along three axes (Å): as cut 3.6 × 3.0 × 1.0, relaxed 2.7 × 2.0 × 1.6

Energy released: 13.1 eV, error not measured

As cut (Å):
Au (-4.06, -0.00, 4.06); Au (-4.10, 2.04, 2.05); Au (-2.02, -0.03, 2.03); Au (-2.04, -0.00, 6.08); Au (-2.00, 2.00, 0.02); Au (-2.04, 2.04, 4.02); Au (-2.03, 2.02, 8.11); Au (0.00, -0.03, 4.05); Au (0.00, -0.01, 8.08); Au (0.02, -0.02, 12.09); Au (0.01, 2.01, 6.06); Au (0.03, 2.02, 10.12); Au (2.00, -0.01, 6.05); Au (2.00, 0.04, 10.11); Au (2.03, 2.05, 8.08); Au (2.03, 2.00, 12.15); Au (4.02, 0.00, 0.01); Au (4.04, 0.00, 4.06); Au (4.06, -0.01, 8.08); Au (4.06, 2.00, 2.04); Au (4.03, 2.01, 6.05); Au (6.08, -0.02, 2.00); Au (6.05, 2.00, 0.02); Au (6.07, 2.03, 4.08)

Relaxed (Å):
Au (-2.68, 0.81, 4.36); Au (-2.38, 2.13, 2.03); Au (-0.41, 0.39, 2.81); Au (-0.76, -0.91, 5.21); Au (0.10, 2.89, 1.63); Au (-0.80, 2.83, 4.29); Au (-1.34, 1.46, 6.59); Au (1.60, -1.00, 3.84); Au (-0.58, -0.83, 7.91); Au (0.04, -0.37, 10.47); Au (0.99, 2.88, 6.31); Au (0.23, 1.76, 8.69); Au (1.44, -1.89, 6.45); Au (2.10, -0.62, 8.77); Au (2.90, 2.02, 8.12); Au (2.11, 1.42, 10.62); Au (2.13, 1.11, 2.24); Au (3.65, -2.29, 4.97); Au (3.60, -0.13, 6.61); Au (1.75, 3.52, 3.83); Au (3.59, 2.41, 5.59); Au (4.09, 0.19, 3.97); Au (2.60, 3.65, 1.19); Au (4.27, 2.70, 3.02)